One bond to hydrogen stretched or pressed, calculated positions (Å) and forces (eV/Å, ±0.009). Atoms in the order of the SMILES, hydrogens last

| molecule | bond | relaxed length (Å) | length (Å) | force on H, away from its neighbour (eV/Å) | energy above the relaxed shape (eV) |
| --- | --- | --- | --- | --- | --- |
| CC(=O)CCCCc1ccc(Cl)cc1 | C1–H17 | 1.090 | 1.306 | -3.943 | 0.524 |
| C=C[C@H]1CC[C@H](F)CC1 | C8–H20 | 1.089 | 1.198 | -2.604 | 0.156 |
| CC(=C=O)Cc1ccc(Cl)cc1 | C8–H19 | 1.080 | 1.296 | -4.229 | 0.557 |

CC(=O)CCCCc1ccc(Cl)cc1

| atom | x (Å) | y (Å) | z (Å) | Fx (eV/Å) | Fy (eV/Å) | Fz (eV/Å) |
| --- | --- | --- | --- | --- | --- | --- |
| C1 | 1.932 | 1.498 | 0.883 | 2.968 | 0.096 | -1.488 |
| C2 | 0.846 | 1.846 | -0.099 | 0.225 | -0.040 | -0.209 |
| O3 | 0.000 | 2.680 | 0.144 | 0.003 | 0.024 | 0.083 |
| C4 | 0.884 | 1.104 | -1.418 | -0.010 | 0.025 | -0.016 |
| C5 | -0.394 | 1.212 | -2.239 | 0.010 | -0.010 | 0.002 |
| C6 | -1.653 | 0.652 | -1.580 | 0.001 | -0.008 | -0.006 |
| C7 | -1.584 | -0.828 | -1.188 | -0.027 | 0.017 | 0.008 |
| C8 | -0.850 | -1.125 | 0.097 | -0.005 | -0.003 | 0.001 |
| C9 | -1.194 | -0.477 | 1.285 | 0.005 | -0.007 | 0.001 |
| C10 | -0.548 | -0.767 | 2.480 | -0.024 | 0.044 | 0.000 |
| C11 | 0.462 | -1.719 | 2.492 | 0.023 | -0.026 | 0.010 |
| Cl12 | 1.284 | -2.076 | 3.975 | -0.002 | 0.001 | -0.008 |
| C13 | 0.827 | -2.382 | 1.329 | -0.016 | 0.011 | -0.021 |
| C14 | 0.165 | -2.080 | 0.143 | 0.016 | -0.004 | 0.038 |
| H15 | 1.778 | 0.475 | 1.234 | 0.185 | -0.002 | -0.096 |
| H16 | 1.906 | 2.180 | 1.728 | 0.178 | 0.045 | -0.055 |
| H17 | 3.102 | 1.538 | 0.303 | -3.530 | -0.122 | 1.753 |
| H18 | 1.158 | 0.066 | -1.222 | 0.009 | -0.007 | 0.002 |
| H19 | 1.722 | 1.529 | -1.981 | -0.025 | -0.019 | 0.022 |
| H20 | -0.570 | 2.262 | -2.471 | -0.003 | 0.002 | -0.008 |
| H21 | -0.231 | 0.698 | -3.190 | -0.004 | 0.006 | 0.011 |
| H22 | -1.901 | 1.256 | -0.708 | -0.008 | 0.001 | 0.004 |
| H23 | -2.477 | 0.776 | -2.285 | -0.002 | 0.003 | 0.000 |
| H24 | -2.606 | -1.201 | -1.081 | 0.015 | -0.002 | -0.003 |
| H25 | -1.132 | -1.404 | -1.999 | 0.009 | -0.011 | -0.013 |
| H26 | -1.976 | 0.270 | 1.284 | 0.002 | -0.002 | -0.002 |
| H27 | -0.819 | -0.258 | 3.393 | 0.004 | -0.009 | -0.002 |
| H28 | 1.613 | -3.122 | 1.355 | 0.007 | -0.002 | -0.003 |
| H29 | 0.449 | -2.599 | -0.763 | -0.002 | -0.003 | -0.011 |

C=C[C@H]1CC[C@H](F)CC1

| atom | x (Å) | y (Å) | z (Å) | Fx (eV/Å) | Fy (eV/Å) | Fz (eV/Å) |
| --- | --- | --- | --- | --- | --- | --- |
| C1 | -1.354 | 2.660 | -1.348 | -0.018 | 0.048 | 0.001 |
| C2 | -0.859 | 1.425 | -1.409 | 0.024 | -0.039 | 0.018 |
| C3 | -0.320 | 0.663 | -0.239 | -0.016 | -0.033 | -0.016 |
| C4 | -1.121 | -0.622 | -0.005 | -0.031 | 0.014 | -0.001 |
| C5 | -0.562 | -1.430 | 1.162 | 0.039 | 0.029 | 0.012 |
| C6 | 0.898 | -1.745 | 0.930 | 0.107 | -0.054 | -0.027 |
| F7 | 1.397 | -2.440 | 2.031 | -0.016 | -0.004 | 0.000 |
| C8 | 1.716 | -0.491 | 0.723 | 2.211 | -0.549 | -0.395 |
| C9 | 1.158 | 0.319 | -0.444 | 0.098 | -0.022 | -0.031 |
| H10 | -1.730 | 3.162 | -2.228 | 0.001 | -0.006 | 0.005 |
| H11 | -1.395 | 3.201 | -0.411 | 0.002 | -0.009 | -0.007 |
| H12 | -0.833 | 0.909 | -2.365 | 0.002 | -0.001 | 0.000 |
| H13 | -0.407 | 1.292 | 0.653 | -0.003 | 0.010 | 0.017 |
| H14 | -2.168 | -0.378 | 0.175 | 0.008 | 0.000 | -0.001 |
| H15 | -1.091 | -1.225 | -0.919 | 0.003 | 0.004 | 0.002 |
| H16 | -1.118 | -2.356 | 1.298 | -0.003 | -0.008 | 0.001 |
| H17 | -0.644 | -0.856 | 2.089 | -0.007 | 0.000 | -0.005 |
| H18 | 1.007 | -2.410 | 0.068 | -0.007 | 0.010 | 0.012 |
| H19 | 1.675 | 0.100 | 1.642 | 0.095 | -0.033 | -0.027 |
| H20 | 2.862 | -0.784 | 0.532 | -2.488 | 0.636 | 0.434 |
| H21 | 1.736 | 1.233 | -0.578 | 0.000 | -0.002 | 0.003 |
| H22 | 1.258 | -0.256 | -1.371 | -0.003 | 0.008 | 0.008 |

CC(=C=O)Cc1ccc(Cl)cc1

| atom | x (Å) | y (Å) | z (Å) | Fx (eV/Å) | Fy (eV/Å) | Fz (eV/Å) |
| --- | --- | --- | --- | --- | --- | --- |
| C1 | -1.840 | 1.800 | 0.091 | 0.002 | 0.017 | -0.017 |
| C2 | -0.752 | 1.743 | -0.948 | 0.031 | -0.021 | 0.021 |
| C3 | -1.004 | 2.029 | -2.204 | -0.022 | 0.017 | -0.055 |
| O4 | -1.221 | 2.283 | -3.323 | 0.010 | -0.008 | 0.039 |
| C5 | 0.645 | 1.330 | -0.545 | -0.036 | 0.002 | 0.008 |
| C6 | 0.692 | -0.071 | 0.019 | 0.005 | -0.034 | 0.041 |
| C7 | 0.232 | -1.152 | -0.735 | -0.067 | -0.124 | -0.152 |
| C8 | 0.278 | -2.445 | -0.235 | -1.261 | -2.911 | -2.083 |
| C9 | 0.784 | -2.660 | 1.041 | -0.057 | -0.261 | -0.066 |
| Cl10 | 0.841 | -4.270 | 1.675 | 0.007 | 0.019 | 0.013 |
| C11 | 1.242 | -1.604 | 1.815 | -0.024 | 0.040 | -0.049 |
| C12 | 1.190 | -0.314 | 1.295 | 0.009 | 0.000 | -0.014 |
| H13 | -2.792 | 2.101 | -0.339 | -0.005 | 0.000 | -0.002 |
| H14 | -1.969 | 0.824 | 0.558 | -0.002 | -0.016 | 0.010 |
| H15 | -1.580 | 2.516 | 0.873 | 0.003 | 0.001 | 0.005 |
| H16 | 1.314 | 1.401 | -1.404 | 0.015 | 0.001 | -0.013 |
| H17 | 1.021 | 2.027 | 0.207 | -0.001 | -0.006 | -0.001 |
| H18 | -0.172 | -0.978 | -1.724 | 0.002 | 0.016 | 0.002 |
| H19 | -0.146 | -3.449 | -0.937 | 1.390 | 3.261 | 2.306 |
| H20 | 1.628 | -1.790 | 2.806 | -0.003 | -0.012 | -0.004 |
| H21 | 1.545 | 0.512 | 1.896 | 0.004 | 0.017 | 0.011 |